Enthalpies of isomers, computed (isolated molecules, 298.15 K, machine-learned potential, ±1 kJ/mol):

**C9H8ClF**

isomer: relative enthalpy (kJ/mol)
- FC/C=C/c1ccc(Cl)cc1: 0.0
- FC/C=C\c1ccc(Cl)cc1: 7.9

**C13H21N3O2S**

- O=S(=O)(Nc1ccn[nH]1)[C@H]1CCCC[C@H]2CCC[C@@H]21: 0.0
- O=S(=O)(Nc1ccn[nH]1)[C@H]1CCCC[C@@H]2CCC[C@@H]21: 6.1
- O=S(=O)(Nc1ccn[nH]1)[C@H]1CCCC[C@@H]2CCC[C@H]21: 7.9
- O=S(=O)(Nc1ccn[nH]1)[C@H]1CCCC[C@H]2CCC[C@H]21: 10.5